Distorted molecules, calculated positions (Å), relaxed positions (Å), forces (eV/Å, ±0.009) and work on the way back, half of force times distance (eV). Atoms in the order of the SMILES, hydrogens last

**C/C(=C/c1ccc([N+](=O)[O-])cc1)c1ccco1**

Positions:
C1 0.597 -1.786 3.123
C2 0.267 -1.069 1.752
C3 0.477 0.236 1.623
C4 0.363 1.127 0.453
C5 0.831 0.698 -0.904
C6 0.724 1.633 -1.981
C7 0.164 2.754 -1.789
N8 -0.022 3.665 -2.928
O9 0.370 3.231 -3.988
O10 -0.550 4.758 -2.761
C11 -0.392 3.133 -0.537
C12 -0.187 2.310 0.600
C13 -0.246 -1.986 0.756
C14 -0.157 -3.343 0.511
C15 -0.981 -3.554 -0.629
C16 -1.435 -2.450 -1.083
O17 -1.034 -1.403 -0.335
H18 1.045 -1.008 3.668
H19 1.401 -2.507 2.872
H20 -0.228 -2.319 3.409
H21 0.809 0.791 2.499
H22 1.264 -0.245 -0.943
H23 1.050 1.228 -2.823
H24 -0.671 4.203 -0.433
H25 -0.540 2.647 1.525
H26 0.229 -3.967 1.182
H27 -1.087 -4.629 -0.957
H28 -1.996 -2.247 -1.930

Relaxed positions:
C1 0.648 -1.761 3.030
C2 0.298 -1.074 1.739
C3 0.485 0.255 1.610
C4 0.337 1.098 0.414
C5 0.806 0.697 -0.842
C6 0.692 1.528 -1.944
C7 0.109 2.776 -1.778
N8 -0.017 3.660 -2.940
O9 0.366 3.235 -4.021
O10 -0.498 4.770 -2.761
C11 -0.345 3.220 -0.546
C12 -0.217 2.375 0.547
C13 -0.256 -1.954 0.723
C14 -0.196 -3.313 0.587
C15 -0.949 -3.640 -0.581
C16 -1.423 -2.464 -1.058
O17 -1.018 -1.430 -0.278
H18 1.020 -1.045 3.759
H19 1.423 -2.511 2.867
H20 -0.218 -2.274 3.447
H21 0.803 0.785 2.501
H22 1.270 -0.273 -0.952
H23 1.051 1.232 -2.917
H24 -0.780 4.202 -0.458
H25 -0.563 2.704 1.517
H26 0.327 -3.991 1.237
H27 -1.117 -4.615 -1.002
H28 -2.042 -2.202 -1.896

Forces:
C1 2.220 0.923 -4.397
C2 0.117 -1.871 1.237
C3 0.440 1.165 -0.068
C4 2.110 -5.001 -3.074
C5 -1.700 3.792 2.808
C6 2.061 -7.175 3.635
C7 -4.068 6.246 2.421
N8 -0.118 0.126 0.424
O9 0.185 0.087 -0.933
O10 0.122 -0.240 0.117
C11 1.413 1.174 0.033
C12 -1.594 3.753 -2.235
C13 -0.928 0.612 -2.494
C14 -2.145 4.703 -1.152
C15 1.989 -7.135 1.144
C16 -0.522 3.130 -0.479
O17 1.133 -0.480 2.012
H18 0.022 0.534 1.645
H19 -0.344 0.208 0.294
H20 -1.968 -0.872 1.492
H21 -0.087 -0.263 0.117
H22 0.712 -1.414 -0.614
H23 1.305 -0.804 -3.894
H24 -0.294 -1.103 -0.076
H25 -0.408 0.448 1.261
H26 1.612 -2.752 2.137
H27 -0.299 1.706 -0.182
H28 -0.969 0.504 -1.176

Work:
C1 0.273
C2 -0.002
C3 0.013
C4 0.105
C5 0.106
C6 0.411
C7 0.194
N8 -0.003
O9 0.015
O10 0.002
C11 0.084
C12 0.205
C13 0.056
C14 0.069
C15 0.366
C16 -0.031
O17 0.073
H18 0.065
H19 -0.005
H20 -0.001
H21 0.001
H22 0.025
H23 0.182
H24 0.018
H25 0.012
H26 0.171
H27 0.021
H28 0.014

Sum of the work: 2.437 eV. Energy above the relaxed shape: 2.413 eV

**COc1ccc([C@@](O)(C#N)CC2CCC2)cc1**

Positions:
C1 3.250 -0.464 3.644
O2 1.902 0.057 3.522
C3 1.526 0.409 2.388
C4 2.096 0.251 1.271
C5 1.496 0.521 -0.035
C6 0.377 1.271 -0.077
C7 -0.383 1.607 -1.465
O8 -0.826 2.931 -1.181
C9 0.715 1.353 -2.435
N10 1.304 1.481 -3.421
C11 -1.705 0.838 -1.666
C12 -1.258 -0.705 -1.687
C13 -2.706 -1.580 -2.151
C14 -1.890 -2.696 -1.177
C15 -1.042 -1.587 -0.511
C16 -0.388 1.506 1.311
C17 0.190 1.041 2.397
H18 3.506 -0.780 4.889
H19 3.165 -1.372 3.125
H20 3.903 0.211 3.409
H21 3.185 -0.331 1.262
H22 2.033 0.443 -0.964
H23 -0.223 3.635 -0.935
H24 -2.154 1.246 -2.563
H25 -2.198 0.945 -0.728
H26 -0.662 -0.911 -2.275
H27 -3.514 -1.262 -1.782
H28 -2.595 -1.771 -3.282
H29 -1.133 -3.201 -1.800
H30 -2.569 -3.413 -0.634
H31 -0.097 -1.747 -0.284
H32 -1.746 -1.192 0.261
H33 -1.366 1.959 1.171
H34 -0.296 1.204 3.224

Relaxed positions:
C1 3.173 -0.509 3.674
O2 1.906 0.120 3.614
C3 1.444 0.457 2.383
C4 2.125 0.223 1.194
C5 1.553 0.622 -0.016
C6 0.313 1.241 -0.052
C7 -0.374 1.647 -1.342
O8 -0.865 2.978 -1.270
C9 0.570 1.545 -2.484
N10 1.299 1.468 -3.378
C11 -1.600 0.778 -1.643
C12 -1.311 -0.700 -1.792
C13 -2.495 -1.615 -2.174
C14 -1.891 -2.703 -1.262
C15 -1.105 -1.588 -0.539
C16 -0.358 1.475 1.154
C17 0.197 1.090 2.358
H18 3.368 -0.680 4.728
H19 3.165 -1.463 3.145
H20 3.951 0.132 3.259
H21 3.091 -0.258 1.186
H22 2.093 0.436 -0.935
H23 -0.144 3.545 -0.978
H24 -2.057 1.166 -2.557
H25 -2.306 0.941 -0.828
H26 -0.490 -0.860 -2.495
H27 -3.426 -1.229 -1.758
H28 -2.642 -1.842 -3.228
H29 -1.223 -3.358 -1.820
H30 -2.573 -3.311 -0.672
H31 -0.088 -1.795 -0.216
H32 -1.669 -1.192 0.306
H33 -1.319 1.971 1.142
H34 -0.311 1.270 3.293

Forces:
C1 -4.356 -3.953 5.832
O2 2.754 -1.202 6.242
C3 -6.340 2.891 0.172
C4 6.234 -3.235 -6.894
C5 0.779 1.472 1.580
C6 -3.592 -0.719 1.731
C7 1.582 0.516 4.783
O8 -1.055 0.711 -1.697
C9 -2.193 1.653 -1.093
N10 0.897 -0.428 -0.292
C11 4.249 -2.127 0.537
C12 -14.284 4.564 7.175
C13 11.490 -3.624 -2.593
C14 -0.724 0.071 -1.609
C15 -7.193 1.122 0.383
C16 1.161 -0.183 -6.112
C17 3.178 -0.926 -2.766
H18 -1.232 1.108 -3.689
H19 1.062 -1.156 -0.833
H20 3.889 3.611 -1.899
H21 -2.953 1.695 -0.195
H22 0.490 -0.728 0.070
H23 0.814 -0.637 -0.137
H24 -0.495 -0.443 0.040
H25 -1.017 0.509 0.245
H26 10.209 -2.998 -10.856
H27 -6.220 2.635 2.661
H28 -0.904 0.143 1.931
H29 -0.919 -0.460 -0.091
H30 1.123 0.742 -0.221
H31 4.123 -0.912 1.665
H32 1.349 -0.168 0.361
H33 0.261 0.030 0.668
H34 -2.167 0.423 4.900

Work:
C1 0.344
O2 0.255
C3 0.329
C4 0.401
C5 0.112
C6 0.147
C7 0.312
O8 0.113
C9 0.344
N10 -0.006
C11 0.293
C12 0.013
C13 1.305
C14 0.068
C15 0.221
C16 0.500
C17 0.042
H18 0.437
H19 0.044
H20 0.093
H21 0.208
H22 0.018
H23 0.064
H24 -0.006
H25 0.042
H26 1.996
H27 -0.198
H28 0.068
H29 0.078
H30 0.040
H31 0.097
H32 0.060
H33 -0.003
H34 0.199

Sum of the work: 8.031 eV. Energy above the relaxed shape: 7.884 eV

**N#C[C@@](N)(CCO)Cc1ccncc1**

Positions:
N1 0.191 -2.523 1.424
C2 -0.293 -1.721 0.782
C3 -1.066 -0.822 -0.164
N4 -2.271 -1.339 -0.537
C5 -1.402 0.589 0.831
C6 -1.831 0.482 2.191
O7 -3.117 -0.386 1.977
C8 -0.248 -0.396 -1.330
C9 1.181 0.308 -1.204
C10 2.346 -0.535 -0.748
C11 3.590 -0.030 -0.543
N12 3.732 1.374 -0.598
C13 2.697 2.079 -1.060
C14 1.357 1.522 -1.284
H15 -2.174 -2.241 -0.978
H16 -2.824 -1.293 0.261
H17 -0.312 1.087 0.769
H18 -1.992 1.219 0.266
H19 -2.175 1.422 2.605
H20 -1.191 -0.281 2.797
H21 -3.394 -0.488 2.769
H22 -0.084 -1.257 -1.968
H23 -0.749 0.209 -1.975
H24 2.249 -1.470 -0.626
H25 4.330 -0.552 -0.341
H26 2.659 3.168 -1.045
H27 0.498 2.169 -1.550

Relaxed positions:
N1 0.268 -2.464 1.370
C2 -0.283 -1.682 0.717
C3 -1.027 -0.716 -0.130
N4 -2.293 -1.274 -0.592
C5 -1.297 0.560 0.678
C6 -1.828 0.342 2.078
O7 -3.082 -0.331 2.003
C8 -0.191 -0.405 -1.391
C9 1.162 0.196 -1.139
C10 2.258 -0.583 -0.775
C11 3.481 0.034 -0.541
N12 3.686 1.349 -0.650
C13 2.634 2.090 -1.007
C14 1.372 1.568 -1.258
H15 -2.144 -2.178 -1.021
H16 -2.920 -1.390 0.194
H17 -0.369 1.127 0.766
H18 -2.007 1.152 0.098
H19 -1.948 1.314 2.564
H20 -1.115 -0.247 2.659
H21 -3.355 -0.567 2.891
H22 -0.084 -1.335 -1.954
H23 -0.800 0.270 -1.991
H24 2.166 -1.655 -0.667
H25 4.340 -0.558 -0.255
H26 2.811 3.154 -1.098
H27 0.563 2.225 -1.549

Forces:
N1 1.300 -1.870 1.787
C2 -1.462 2.108 -2.443
C3 1.726 3.322 4.179
N4 -0.787 -0.624 -2.237
C5 6.294 -0.725 -3.049
C6 -2.008 -4.599 1.003
O7 4.206 2.558 -7.228
C8 3.992 -0.599 -0.237
C9 -0.954 -11.769 3.016
C10 -0.628 6.508 -1.807
C11 -8.032 7.232 -2.136
N12 -0.358 0.086 -1.155
C13 -1.065 -0.871 1.366
C14 1.763 9.337 -1.411
H15 -0.384 -0.162 0.193
H16 -1.768 -0.697 1.240
H17 -2.239 -0.815 0.477
H18 -1.556 1.030 -1.317
H19 0.518 -0.043 0.461
H20 -0.754 2.162 -0.589
H21 -3.356 -1.409 8.279
H22 0.149 -0.626 0.067
H23 -2.106 2.007 -1.302
H24 -1.153 -6.860 0.694
H25 6.779 -4.485 2.059
H26 1.010 -0.195 -0.055
H27 0.873 -0.003 0.144

Work:
N1 -0.053
C2 0.113
C3 0.281
N4 0.050
C5 0.574
C6 0.262
O7 0.050
C8 0.124
C9 0.766
C10 -0.104
C11 0.667
N12 0.037
C13 0.065
C14 0.210
H15 -0.015
H16 0.077
H17 0.047
H18 0.088
H19 0.052
H20 0.049
H21 0.495
H22 0.025
H23 0.125
H24 0.668
H25 0.136
H26 0.080
H27 0.028

Sum of the work: 4.896 eV. Energy above the relaxed shape: 4.742 eV